Enthalpies of homolysis (calculated, isolated molecules, 298.15 K, some bonds left out, ±2 kJ/mol):

O=C(C=CO)CCCl:

| bond | radicals formed | enthalpy of homolysis (kJ/mol) |
| --- | --- | --- |
| C-C | O=[C]CCCl + [CH]=CO | 452 |
| C-O | [CH]=CC(=O)CCCl + hydroxyl radical, [OH] | 499 |
| C-C | O=[C]C=CO + [CH2]CCl | 366 |
| C-C | [CH2]C(=O)C=CO + [CH2]Cl | 344 |
| C-Cl | [CH2]CC(=O)C=CO + chlorine atom, [Cl] | 352 |
| C-H | O=C([C]=CO)CCCl + hydrogen atom, [H] | 487 |
| O-H | [O]C=CC(=O)CCCl + hydrogen atom, [H] | 397 |
| C-H | O=C([CH]CCl)C=CO + hydrogen atom, [H] | 388 |
| C-H | O=C(C=CO)C[CH]Cl + hydrogen atom, [H] | 411 |

COC(=O)CC(O)CN:

| bond | radicals formed | enthalpy of homolysis (kJ/mol) |
| --- | --- | --- |
| C-O | methyl radical, [CH3] + NCC(O)CC([O])=O | 373 |
| C-O | methoxy radical, C[O] + NCC(O)C[C]=O | 424 |
| C-C | CO[C]=O + [CH2]C(O)CN | 400 |
| C-C | [CH2]C(=O)OC + NC[CH]O | 348 |
| C-O | COC(=O)C[CH]CN + hydroxyl radical, [OH] | 416 |
| C-C | COC(=O)C[CH]O + [CH2]N | 338 |
| C-N | [CH2]C(O)CC(=O)OC + amino radical, [NH2] | 368 |
| C-H | [CH2]OC(=O)CC(O)CN + hydrogen atom, [H] | 419 |
| C-H | COC(=O)[CH]C(O)CN + hydrogen atom, [H] | 401 |
| C-H | COC(=O)C[C](O)CN + hydrogen atom, [H] | 394 |
| O-H | COC(=O)CC([O])CN + hydrogen atom, [H] | 456 |
| C-H | COC(=O)CC(O)[CH]N + hydrogen atom, [H] | 386 |
| N-H | COC(=O)CC(O)C[NH] + hydrogen atom, [H] | 422 |

CSC1CC1=O:

| bond | radicals formed | enthalpy of homolysis (kJ/mol) |
| --- | --- | --- |
| C-S | methyl radical, [CH3] + O=C1CC1[S] | 291 |
| C-H | [CH2]SC1CC1=O + hydrogen atom, [H] | 397 |
| C-H | CS[C]1CC1=O + hydrogen atom, [H] | 370 |

COOCC(=O)CCN:

| bond | radicals formed | enthalpy of homolysis (kJ/mol) |
| --- | --- | --- |
| C-O | methyl radical, [CH3] + NCCC(=O)CO[O] | 288 |
| O-O | methoxy radical, C[O] + NCCC(=O)C[O] | 161 |
| C-O | CO[O] + [CH2]C(=O)CCN | 259 |
| C-C | COOC[C]=O + [CH2]CN | 361 |
| C-C | [CH2]C(=O)COOC + [CH2]N | 325 |
| C-N | [CH2]CC(=O)COOC + amino radical, [NH2] | 363 |
| C-H | COOCC(=O)[CH]CN + hydrogen atom, [H] | 394 |
| C-H | COOCC(=O)C[CH]N + hydrogen atom, [H] | 387 |
| N-H | COOCC(=O)CC[NH] + hydrogen atom, [H] | 422 |

O=CC1CC(F)C(=O)O1:

| bond | radicals formed | enthalpy of homolysis (kJ/mol) |
| --- | --- | --- |
| C-C | formyl radical, [CH]=O + O=C1O[CH]CC1F | 332 |
| C-F | O=CC1C[CH]C(=O)O1 + fluorine atom, [F] | 430 |
| C-H | O=[C]C1CC(F)C(=O)O1 + hydrogen atom, [H] | 381 |
| C-H | O=C[C]1CC(F)C(=O)O1 + hydrogen atom, [H] | 355 |
| C-H | O=CC1[CH]C(F)C(=O)O1 + hydrogen atom, [H] | 418 |
| C-H | O=CC1C[C](F)C(=O)O1 + hydrogen atom, [H] | 390 |

CP(C)CS(C)=O:

| bond | radicals formed | enthalpy of homolysis (kJ/mol) |
| --- | --- | --- |
| C-P | methyl radical, [CH3] + C[P]CS(C)=O | 309 |
| C-P | C[P]C + [CH2]S(C)=O | 309 |
| C-S | [CH2]P(C)C + C[S]=O | 208 |
| C-S | CP(C)C[S]=O + methyl radical, [CH3] | 227 |
| C-H | [CH2]P(C)CS(C)=O + hydrogen atom, [H] | 408 |
| C-H | CP(C)[CH]S(C)=O + hydrogen atom, [H] | 392 |
| C-H | [CH2]S(=O)CP(C)C + hydrogen atom, [H] | 425 |